**Calculated conformers (isolated molecules, atoms numbered as in the SMILES, hydrogens last, machine-learned potential, ±0.4 kJ/mol)**

**NN[C@@H]1COCO[C@@H]1B(O)O**

conformer  shape                                                                                                                                                              energy above the lowest (kJ/mol)
1          H12-N1-N2-C3 96°; N1-N2-C3-C4 -60°; O7-C8-B9-O10 0°; C8-B9-O10-H21 -1°; C8-B9-O11-H22 179°; N2 on C3 axial; B9 on C8 equatorial; hydrogen bond O10-H···O7 2.18 Å   0.0
2          H12-N1-N2-C3 85°; N1-N2-C3-C4 -141°; O7-C8-B9-O10 34°; C8-B9-O10-H21 -9°; C8-B9-O11-H22 22°; N2 on C3 axial; B9 on C8 equatorial; hydrogen bond O10-H···O7 2.25 Å  19.7
3          H12-N1-N2-C3 -106°; N1-N2-C3-C4 -164°; O7-C8-B9-O10 -166°; C8-B9-O10-H21 16°; C8-B9-O11-H22 -4°; hydrogen bond O11-H···O7 2.14 Å                                   32.5

**NN[C@@H]1COSC1**

conformer  shape                                                             energy above the lowest (kJ/mol)
1          H8-N1-N2-C3 -150°; N1-N2-C3-C4 -60°                               0.0
2          H8-N1-N2-C3 83°; N1-N2-C3-C4 179°                                 4.9
3          H8-N1-N2-C3 95°; N1-N2-C3-C4 54°; hydrogen bond N1-H···O5 2.19 Å  6.1
4          H8-N1-N2-C3 -156°; N1-N2-C3-C4 -177°                              8.7
5          H8-N1-N2-C3 -76°; N1-N2-C3-C4 69°                                 11.0

**NN[C@@H]1COc2nnsc21**

conformer  shape                                energy above the lowest (kJ/mol)
1          H11-N1-N2-C3 151°; N1-N2-C3-C4 175°  0.0
2          H11-N1-N2-C3 80°; N1-N2-C3-C4 174°   3.3
3          H11-N1-N2-C3 -32°; N1-N2-C3-C4 50°   6.0
4          H11-N1-N2-C3 154°; N1-N2-C3-C4 -75°  6.1
5          H11-N1-N2-C3 90°; N1-N2-C3-C4 179°   8.2

**NN[C@@H]1CS[C@](NN)(B(O)O)N1**

conformer  shape                                                                                                                           energy above the lowest (kJ/mol)
1          H13-N1-N2-C3 -77°; N1-N2-C3-C4 -171°; S5-C6-N7-N8 -54°; C6-N7-N8-H20 77°; S5-C6-B9-O10 85°; hydrogen bond N12-H···O11 2.24 Å    0.0
2          H13-N1-N2-C3 -91°; N1-N2-C3-C4 -180°; S5-C6-N7-N8 -169°; C6-N7-N8-H20 90°; S5-C6-B9-O10 -95°; hydrogen bond O10-H···N12 2.25 Å  6.0
3          H13-N1-N2-C3 149°; N1-N2-C3-C4 180°; S5-C6-N7-N8 -60°; C6-N7-N8-H20 81°; S5-C6-B9-O10 161°                                      15.8
4          H13-N1-N2-C3 -87°; N1-N2-C3-C4 -63°; S5-C6-N7-N8 59°; C6-N7-N8-H20 -81°; S5-C6-B9-O10 -26°                                      26.2
5          H13-N1-N2-C3 -88°; N1-N2-C3-C4 -65°; S5-C6-N7-N8 -153°; C6-N7-N8-H20 102°; S5-C6-B9-O10 -125°                                   28.3

**NN[C@@H]1CSCC[C@@H]1/C=N/C(=N/O)c1cn[nH]c1C(=O)C/C=N\O**

conformer  shape                                                                                                                                                                    energy above the lowest (kJ/mol)
1          H25-N1-N2-C3 39°; N1-N2-C3-C4 -82°; C7-C8-C9-N10 -3°; C9-N10-C11-N12 -62°; C11-N12-O13-H37 178°; N2 on C3 axial; C9 on C8 equatorial; hydrogen bond N17-H···O24 1.96 Å   0.0
2          H25-N1-N2-C3 35°; N1-N2-C3-C4 -74°; C7-C8-C9-N10 154°; C9-N10-C11-N12 -38°; C11-N12-O13-H37 175°; N2 on C3 axial; C9 on C8 equatorial                                    8.5
3          H25-N1-N2-C3 -31°; N1-N2-C3-C4 -62°; C7-C8-C9-N10 -7°; C9-N10-C11-N12 47°; C11-N12-O13-H37 -171°; N2 on C3 axial; C9 on C8 equatorial                                    11.9
4          H25-N1-N2-C3 162°; N1-N2-C3-C4 77°; C7-C8-C9-N10 124°; C9-N10-C11-N12 -50°; C11-N12-O13-H37 179°; N2 on C3 axial; C9 on C8 equatorial; hydrogen bond N17-H···O24 1.93 Å  27.6

**NN[C@@H]1CSCC[C@@H]1/C=N/C(=N\O)c1cn[nH]c1C(=O)C/C=N/O**

conformer  shape                                                                                                                                                                     energy above the lowest (kJ/mol)
1          H25-N1-N2-C3 88°; N1-N2-C3-C4 -73°; C7-C8-C9-N10 109°; C9-N10-C11-N12 67°; C11-N12-O13-H37 162°; N2 on C3 equatorial; C9 on C8 axial; hydrogen bond O13-H···N23 2.29 Å    0.0
2          H25-N1-N2-C3 88°; N1-N2-C3-C4 -73°; C7-C8-C9-N10 -102°; C9-N10-C11-N12 -91°; C11-N12-O13-H37 -178°; N2 on C3 equatorial; C9 on C8 axial                                   6.5
3          H25-N1-N2-C3 97°; N1-N2-C3-C4 47°; C7-C8-C9-N10 -27°; C9-N10-C11-N12 79°; C11-N12-O13-H37 178°; N2 on C3 equatorial; C9 on C8 axial; hydrogen bond N17-H···N23 2.14 Å     11.0
4          H25-N1-N2-C3 86°; N1-N2-C3-C4 -59°; C7-C8-C9-N10 155°; C9-N10-C11-N12 -68°; C11-N12-O13-H37 -178°; N2 on C3 axial; C9 on C8 equatorial; hydrogen bond N17-H···N23 2.20 Å  17.0